Conformers (calculated, isolated molecules, atoms numbered as in the SMILES, hydrogens last, ±0.004 eV):

C=Cc1ncc(B(O)OCO)c(C)n1:

| conformer | shape | energy above the lowest (eV) |
| --- | --- | --- |
| 1 | C1-C2-C3-N4 179°; C5-C6-B7-O8 176°; C6-B7-O8-H19 170°; C6-B7-O9-C10 167°; B7-O9-C10-O11 57°; hydrogen bond O8-H···O11 2.03 Å | 0.000 |
| 2 | C1-C2-C3-N4 -2°; C5-C6-B7-O8 178°; C6-B7-O8-H19 169°; C6-B7-O9-C10 168°; B7-O9-C10-O11 57°; hydrogen bond O8-H···O11 2.03 Å | 0.002 |
| 3 | C1-C2-C3-N4 0°; C5-C6-B7-O8 18°; C6-B7-O8-H19 6°; C6-B7-O9-C10 -179°; B7-O9-C10-O11 -66°; hydrogen bond O11-H···O8 2.22 Å | 0.038 |
| 4 | C1-C2-C3-N4 1°; C5-C6-B7-O8 -178°; C6-B7-O8-H19 180°; C6-B7-O9-C10 179°; B7-O9-C10-O11 176° | 0.194 |

C=Cc1ncc(COc2ncsn2)nc1C(=O)CN:

| conformer | shape | energy above the lowest (eV) |
| --- | --- | --- |
| 1 | C1-C2-C3-N4 3°; C5-C6-C7-O8 8°; C6-C7-O8-C9 179°; C7-O8-C9-N10 -180°; N14-C15-C16-O17 -157° | 0.000 |
| 2 | C1-C2-C3-N4 -1°; C5-C6-C7-O8 176°; C6-C7-O8-C9 71°; C7-O8-C9-N10 -168°; N14-C15-C16-O17 163° | 0.003 |
| 3 | C1-C2-C3-N4 5°; C5-C6-C7-O8 110°; C6-C7-O8-C9 -76°; C7-O8-C9-N10 177°; N14-C15-C16-O17 -161° | 0.041 |
| 4 | C1-C2-C3-N4 -3°; C5-C6-C7-O8 16°; C6-C7-O8-C9 73°; C7-O8-C9-N10 5°; N14-C15-C16-O17 170° | 0.052 |
| 5 | C1-C2-C3-N4 -1°; C5-C6-C7-O8 -107°; C6-C7-O8-C9 76°; C7-O8-C9-N10 7°; N14-C15-C16-O17 174° | 0.080 |

C=Cc1ncc(Cl)nc1NC(=O)[C@@H]1[C@@H](CO)CC[C@H]1F:

| conformer | shape | energy above the lowest (eV) |
| --- | --- | --- |
| 1 | C1-C2-C3-N4 -7°; N8-C9-N10-C11 126°; C9-N10-C11-O12 14°; N10-C11-C13-C14 -54°; C13-C14-C15-O16 -62°; hydrogen bond N10-H···O16 1.98 Å | 0.000 |
| 2 | C1-C2-C3-N4 7°; N8-C9-N10-C11 -125°; C9-N10-C11-O12 -11°; N10-C11-C13-C14 -79°; C13-C14-C15-O16 -57°; hydrogen bond N10-H···O16 2.02 Å | 0.051 |
| 3 | C1-C2-C3-N4 -7°; N8-C9-N10-C11 125°; C9-N10-C11-O12 7°; N10-C11-C13-C14 -132°; C13-C14-C15-O16 -59° | 0.112 |
| 4 | C1-C2-C3-N4 -5°; N8-C9-N10-C11 122°; C9-N10-C11-O12 12°; N10-C11-C13-C14 174°; C13-C14-C15-O16 -178° | 0.155 |
| 5 | C1-C2-C3-N4 10°; N8-C9-N10-C11 43°; C9-N10-C11-O12 2°; N10-C11-C13-C14 -78°; C13-C14-C15-O16 -59°; hydrogen bond N10-H···O16 2.05 Å | 0.169 |

C=Cc1ncc(Cl)nc1NC(=O)[C@@H]1[C@H](CO)CC[C@H]1F:

| conformer | shape | energy above the lowest (eV) |
| --- | --- | --- |
| 1 | C1-C2-C3-N4 5°; N8-C9-N10-C11 -119°; C9-N10-C11-O12 -19°; N10-C11-C13-C14 -87°; C13-C14-C15-O16 57°; hydrogen bond N10-H···O16 2.03 Å | 0.000 |
| 2 | C1-C2-C3-N4 14°; N8-C9-N10-C11 26°; C9-N10-C11-O12 -171°; N10-C11-C13-C14 -103°; C13-C14-C15-O16 -54°; hydrogen bond O16-H···O12 2.01 Å | 0.129 |
| 3 | C1-C2-C3-N4 7°; N8-C9-N10-C11 -124°; C9-N10-C11-O12 -9°; N10-C11-C13-C14 157°; C13-C14-C15-O16 -50° | 0.161 |
| 4 | C1-C2-C3-N4 144°; N8-C9-N10-C11 -34°; C9-N10-C11-O12 -162°; N10-C11-C13-C14 -84°; C13-C14-C15-O16 74° | 0.251 |
| 5 | C1-C2-C3-N4 4°; N8-C9-N10-C11 -120°; C9-N10-C11-O12 -18°; N10-C11-C13-C14 -90°; C13-C14-C15-O16 -179° | 0.256 |